Enthalpies of isomers of C13H11N5O4, computed (gas phase, 298.15 K, machine-learned potential, ±0.04 eV)

isomer: ΔH relative to the lowest isomer listed (eV)
CC(=O)Nc1nc(/C=N/O)cnc1C(=O)Oc1ccccn1: 0.000
CN(C(=O)c1cccc([N+](=O)[O-])c1)c1nccc(C(N)=O)n1: 0.469
C#C[C@@H](OC(=O)c1cnc(Cc2cnn[nH]2)c(O)c1)C(N)=O: 0.916
Cc1cccc(/C=C/c2nnc(NO)nc2C=O)c1[N+](=O)[O-]: 4.782